**Conformers, computed (isolated molecules, atoms numbered as in the SMILES, hydrogens last, machine-learned potential, ±0.4 kJ/mol)**

**C/C(=C/CF)C(N)=O**

conformer: shape, relative energy (kJ/mol)
- 1: C2-C3-C4-F5 -180°; C1-C2-C6-N7 1°; C2-C6-N7-H15 -6°, 0.00
- 2: C2-C3-C4-F5 86°; C1-C2-C6-N7 140°; C2-C6-N7-H15 -177°, 1.75
- 3: C2-C3-C4-F5 141°; C1-C2-C6-N7 -137°; C2-C6-N7-H15 171°, 11.23

**C/C(=C\CF)C(N)=O**

- 1: C2-C3-C4-F5 133°; C1-C2-C6-N7 -153°; C2-C6-N7-H15 173°, 0.00
- 2: C2-C3-C4-F5 0°; C1-C2-C6-N7 1°; C2-C6-N7-H15 2°, 3.19

**C/C(=C\CF)[S@@](C)=O**

- 1: C2-C3-C4-F5 -9°; C1-C2-S6-C7 68°, 0.00
- 2: C2-C3-C4-F5 58°; C1-C2-S6-C7 -71°, 6.26

**C/C(=C\CN)C1CC1**

- 1: C2-C3-C4-N5 112°; C3-C4-N5-H15 -54°; C1-C2-C6-C7 82°, 0.00
- 2: C2-C3-C4-N5 -120°; C3-C4-N5-H15 -61°; C1-C2-C6-C7 152°, 0.01
- 3: C2-C3-C4-N5 -128°; C3-C4-N5-H15 65°; C1-C2-C6-C7 153°, 0.19
- 4: C2-C3-C4-N5 123°; C3-C4-N5-H15 178°; C1-C2-C6-C7 83°, 0.37

**C/C(=C\CN)CC#N**

- 1: C2-C3-C4-N5 117°; C3-C4-N5-H15 61°; C1-C2-C6-C7 -179°, 0.00
- 2: C2-C3-C4-N5 -124°; C3-C4-N5-H15 66°; C1-C2-C6-C7 59°, 0.33
- 3: C2-C3-C4-N5 123°; C3-C4-N5-H15 174°; C1-C2-C6-C7 59°, 0.51
- 4: C2-C3-C4-N5 -113°; C3-C4-N5-H15 -62°; C1-C2-C6-C7 61°, 0.79
- 5: C2-C3-C4-N5 113°; C3-C4-N5-H15 62°; C1-C2-C6-C7 58°, 1.45

**C/C(=C/CN)CC(=O)O**

- 1: C2-C3-C4-N5 71°; C3-C4-N5-H16 64°; C1-C2-C6-C7 75°; C2-C6-C7-O8 -105°; C6-C7-O9-H20 -2°; hydrogen bond O9-H···N5 1.80 Å, 0.00
- 2: C2-C3-C4-N5 -8°; C3-C4-N5-H16 -70°; C1-C2-C6-C7 94°; C2-C6-C7-O8 -96°; C6-C7-O9-H20 0°; hydrogen bond O9-H···N5 1.79 Å, 13.86
- 3: C2-C3-C4-N5 94°; C3-C4-N5-H16 57°; C1-C2-C6-C7 84°; C2-C6-C7-O8 78°; C6-C7-O9-H20 178°, 15.28